Calculated bond dissociation enthalpies (isolated molecules, 298.15 K, some bonds left out, from a machine-learned potential, ±0.5 kcal/mol)

COC(C[N+](=O)[O-])(OC)C(C)C

bond: radicals formed | bond dissociation enthalpy (kcal/mol)
- C-O: methyl radical ([CH3]) + COC([O])(C[N+](=O)[O-])C(C)C | 82.9
- C-O: methoxy radical (C[O]) + CO[C](C[N+](=O)[O-])C(C)C | 84.8
- C-C: CO[C](OC)C(C)C + [CH2][N+](=O)[O-] | 84.8
- C-C: CO[C](C[N+](=O)[O-])OC + isopropyl radical (C[CH]C) | 82.6
- C-C: C[CH]C(C[N+](=O)[O-])(OC)OC + methyl radical ([CH3]) | 85.7
- C-H: [CH2]OC(C[N+](=O)[O-])(OC)C(C)C + hydrogen atom ([H]) | 96.6
- C-H: COC([CH][N+](=O)[O-])(OC)C(C)C + hydrogen atom ([H]) | 101.3
- C-H: COC(C[N+](=O)[O-])(OC)[C](C)C + hydrogen atom ([H]) | 93.8
- C-H: [CH2]C(C)C(C[N+](=O)[O-])(OC)OC + hydrogen atom ([H]) | 100.7
- C-N: [CH2]C(OC)(OC)C(C)C + O=[N+][O-] | 59.3

NCC1CCN(Br)C1

- C-N: amino radical ([NH2]) + [CH2]C1CCN(Br)C1 | 86.1
- C-C: [CH2]N + BrN1C[CH]CC1 | 80.6
- Br-N: NCC1CC[N]C1 + bromine atom ([Br]) | 45.8
- N-H: [NH]CC1CCN(Br)C1 + hydrogen atom ([H]) | 99.9
- C-H: N[CH]C1CCN(Br)C1 + hydrogen atom ([H]) | 90.8
- C-H: NC[C]1CCN(Br)C1 + hydrogen atom ([H]) | 96.6
- C-H: NCC1[CH]CN(Br)C1 + hydrogen atom ([H]) | 98.5

NC(=O)CCCCCBr

- C-N: amino radical ([NH2]) + O=[C]CCCCCBr | 98.9
- C-C: N[C]=O + [CH2]CCCCBr | 87.9
- C-C: [CH2]C(N)=O + [CH2]CCCBr | 86.6
- C-C: [CH2]CC(N)=O + [CH2]CCBr | 90.0
- C-C: [CH2]CCC(N)=O + [CH2]CBr | 87.9
- C-C: [CH2]CCCC(N)=O + [CH2]Br | 90.4
- C-Br: [CH2]CCCCC(N)=O + bromine atom ([Br]) | 71.8
- N-H: [NH]C(=O)CCCCCBr + hydrogen atom ([H]) | 112.4
- C-H: NC(=O)[CH]CCCCBr + hydrogen atom ([H]) | 94.5
- C-H: NC(=O)C[CH]CCCBr + hydrogen atom ([H]) | 99.0
- C-H: NC(=O)CC[CH]CCBr + hydrogen atom ([H]) | 98.8
- C-H: NC(=O)CCC[CH]CBr + hydrogen atom ([H]) | 96.1
- C-H: NC(=O)CCCC[CH]Br + hydrogen atom ([H]) | 98.8

Nc1ccc(CC(=O)Cc2ccc(F)cc2)cc1

- C-N: amino radical ([NH2]) + O=C(Cc1cc[c]cc1)Cc1ccc(F)cc1 | 104.8
- C-C: Nc1cc[c]cc1 + [CH2]C(=O)Cc1ccc(F)cc1 | 99.7
- C-C: [CH2]c1ccc(N)cc1 + O=[C]Cc1ccc(F)cc1 | 73.1
- C-C: Nc1ccc(C[C]=O)cc1 + [CH2]c1ccc(F)cc1 | 73.5
- C-C: [CH2]C(=O)Cc1ccc(N)cc1 + Fc1cc[c]cc1 | 99.2
- C-F: Nc1ccc(CC(=O)Cc2cc[c]cc2)cc1 + fluorine atom ([F]) | 126.7
- N-H: [NH]c1ccc(CC(=O)Cc2ccc(F)cc2)cc1 + hydrogen atom ([H]) | 90.6
- C-H: Nc1[c]cc(CC(=O)Cc2ccc(F)cc2)cc1 + hydrogen atom ([H]) | 113.4
- C-H: Nc1c[c]c(CC(=O)Cc2ccc(F)cc2)cc1 + hydrogen atom ([H]) | 112.4
- C-H: Nc1ccc([CH]C(=O)Cc2ccc(F)cc2)cc1 + hydrogen atom ([H]) | 82.5
- C-H: Nc1ccc(CC(=O)[CH]c2ccc(F)cc2)cc1 + hydrogen atom ([H]) | 84.7
- C-H: Nc1ccc(CC(=O)Cc2[c]cc(F)cc2)cc1 + hydrogen atom ([H]) | 113.3
- C-H: Nc1ccc(CC(=O)Cc2c[c]c(F)cc2)cc1 + hydrogen atom ([H]) | 114.8

CCCC(=O)N=CCC#N

- C-C: methyl radical ([CH3]) + [CH2]CC(=O)N=CCC#N | 89.7
- C-C: ethyl radical ([CH2]C) + [CH2]C(=O)N=CCC#N | 84.2
- C-C: [CH2]CC + N#CCC=N[C]=O | 73.1
- C-N: CCC[C]=O + [N]=CCC#N | 77.5
- C-C: [CH]=NC(=O)CCC + [CH2]C#N | 82.2
- C-C: [CH2]C=NC(=O)CCC + [C]#N | 106.3
- C-H: [CH2]CCC(=O)N=CCC#N + hydrogen atom ([H]) | 101.8
- C-H: C[CH]CC(=O)N=CCC#N + hydrogen atom ([H]) | 99.4
- C-H: CC[CH]C(=O)N=CCC#N + hydrogen atom ([H]) | 92.2
- C-H: CCCC(=O)N=[C]CC#N + hydrogen atom ([H]) | 99.2
- C-H: CCCC(=O)N=C[CH]C#N + hydrogen atom ([H]) | 84.9

COC(=O)C#CCC(F)F

- C-O: methyl radical ([CH3]) + [O]C(=O)C#CCC(F)F | 88.1
- C-O: methoxy radical (C[O]) + O=[C]C#CCC(F)F | 97.1
- C-C: CO[C]=O + [C]#CCC(F)F | 123.0
- C-C: [C]#CC(=O)OC + [CH2]C(F)F | 126.9
- C-C: [CH2]C#CC(=O)OC + F[CH]F | 82.2
- C-F: COC(=O)C#CC[CH]F + fluorine atom ([F]) | 121.1
- C-H: [CH2]OC(=O)C#CCC(F)F + hydrogen atom ([H]) | 99.6
- C-H: COC(=O)C#C[CH]C(F)F + hydrogen atom ([H]) | 90.7
- C-H: COC(=O)C#CC[C](F)F + hydrogen atom ([H]) | 102.6

O=C(O)CC=NCC(=O)O

- C-O: O=[C]CC=NCC(=O)O + hydroxyl radical ([OH]) | 109.9
- C-C: O=[C]O + [CH2]C=NCC(=O)O | 80.0
- C-C: [CH2]C(=O)O + [CH]=NCC(=O)O | 87.0
- C-N: [N]=CCC(=O)O + [CH2]C(=O)O | 70.4
- C-C: [CH2]N=CCC(=O)O + O=[C]O | 79.3
- C-O: O=[C]CN=CCC(=O)O + hydroxyl radical ([OH]) | 109.4
- O-H: [O]C(=O)CC=NCC(=O)O + hydrogen atom ([H]) | 111.2
- C-H: O=C(O)[CH]C=NCC(=O)O + hydrogen atom ([H]) | 86.9
- C-H: O=C(O)C[C]=NCC(=O)O + hydrogen atom ([H]) | 98.9
- C-H: O=C(O)[CH]N=CCC(=O)O + hydrogen atom ([H]) | 85.2
- O-H: [O]C(=O)CN=CCC(=O)O + hydrogen atom ([H]) | 110.5

CCCCc1cccc(CO)c1

- C-C: methyl radical ([CH3]) + [CH2]CCc1cccc(CO)c1 | 89.6
- C-C: ethyl radical ([CH2]C) + [CH2]Cc1cccc(CO)c1 | 89.1
- C-C: [CH2]CC + [CH2]c1cccc(CO)c1 | 77.3
- C-C: [CH2]CCC + OCc1c[c]ccc1 | 102.7
- C-C: CCCCc1c[c]ccc1 + [CH2]O | 99.0
- C-O: [CH2]c1cccc(CCCC)c1 + hydroxyl radical ([OH]) | 81.3
- C-H: [CH2]CCCc1cccc(CO)c1 + hydrogen atom ([H]) | 101.4
- C-H: C[CH]CCc1cccc(CO)c1 + hydrogen atom ([H]) | 98.8
- C-H: CC[CH]Cc1cccc(CO)c1 + hydrogen atom ([H]) | 99.3
- C-H: CCC[CH]c1cccc(CO)c1 + hydrogen atom ([H]) | 88.0
- C-H: CCCCc1[c]ccc(CO)c1 + hydrogen atom ([H]) | 112.6
- C-H: CCCCc1c[c]cc(CO)c1 + hydrogen atom ([H]) | 112.5
- C-H: CCCCc1cc[c]c(CO)c1 + hydrogen atom ([H]) | 112.9
- C-H: CCCCc1cccc([CH]O)c1 + hydrogen atom ([H]) | 83.2
- O-H: CCCCc1cccc(C[O])c1 + hydrogen atom ([H]) | 105.1
- C-H: CCCCc1[c]c(CO)ccc1 + hydrogen atom ([H]) | 113.1